## Computed vibrations (isolated molecules, harmonic)

### CC(C)CC(=S)OCC1CC1, C9H16OS

Vibrational wavenumbers, cm⁻¹: 27, 51, 60, 63, 126, 136, 216, 233, 255, 259, 286, 331, 381, 383, 417, 469, 560, 660, 774, 782, 826, 836, 852, 894, 929, 936, 958, 971, 980, 1021, 1038, 1056, 1081, 1110, 1137, 1150, 1197, 1202, 1205, 1226, 1234, 1255, 1284, 1316, 1336, 1364, 1377, 1386, 1409, 1424, 1450, 1476, 1479, 1493, 1500, 1501, 1511, 1515, 1523, 3026, 3028, 3042, 3050, 3052, 3099, 3102, 3104, 3110, 3113, 3114, 3148, 3152, 3178, 3235, 3248
Zero-point energy: 148.3 kcal/mol
Entropy at 298.15 K (vibrations below 60 cm^-1 counted as 60): 475.2 J/(mol K)
Rotational constants (GHz): 1.594, 0.454, 0.394

### CCc1ncc2nccnc2n1, C8H8N4

Vibrational wavenumbers, cm⁻¹: 40, 81, 170, 198, 215, 311, 335, 422, 450, 486, 515, 552, 584, 615, 732, 767, 792, 807, 853, 886, 920, 963, 980, 994, 1000, 1048, 1086, 1107, 1177, 1215, 1264, 1299, 1330, 1362, 1377, 1380, 1408, 1432, 1481, 1485, 1498, 1507, 1521, 1596, 1610, 1641, 3045, 3065, 3117, 3128, 3138, 3169, 3170, 3186
Zero-point energy: 97.9 kcal/mol
Entropy at 298.15 K (vibrations below 60 cm^-1 counted as 60): 400.2 J/(mol K)
Rotational constants (GHz): 2.604, 0.635, 0.535

### ClCCc1ccncc1, C7H8ClN

Vibrational wavenumbers, cm⁻¹: 36, 83, 89, 250, 270, 343, 384, 518, 578, 678, 743, 776, 778, 818, 867, 886, 980, 1004, 1008, 1009, 1063, 1091, 1104, 1151, 1236, 1245, 1267, 1279, 1309, 1363, 1371, 1446, 1492, 1505, 1532, 1612, 1649, 3061, 3089, 3111, 3154, 3171, 3172, 3187, 3190
Zero-point energy: 85.7 kcal/mol
Entropy at 298.15 K (vibrations below 60 cm^-1 counted as 60): 383.2 J/(mol K)
Rotational constants (GHz): 4.674, 0.578, 0.539

### C=CC[C@@H](C=O)CP(C)C, C8H15OP

Vibrational wavenumbers, cm⁻¹: 34, 49, 65, 76, 109, 135, 180, 189, 210, 227, 270, 292, 297, 355, 397, 429, 644, 666, 681, 726, 735, 783, 827, 852, 890, 898, 928, 937, 963, 966, 1013, 1023, 1048, 1109, 1139, 1188, 1234, 1278, 1290, 1316, 1324, 1332, 1336, 1381, 1419, 1460, 1462, 1467, 1473, 1477, 1482, 1487, 1694, 1773, 2944, 2990, 3015, 3023, 3026, 3045, 3068, 3092, 3113, 3113, 3125, 3129, 3135, 3145, 3236
Zero-point energy: 133.3 kcal/mol
Entropy at 298.15 K (vibrations below 60 cm^-1 counted as 60): 481.3 J/(mol K)
Rotational constants (GHz): 1.236, 0.724, 0.531

### COC[C@@H]1C(=O)OC[C@@H]1C(F)F, C7H10F2O3

Vibrational wavenumbers, cm⁻¹: 58, 69, 81, 120, 126, 145, 193, 221, 274, 306, 329, 379, 421, 519, 567, 580, 686, 706, 777, 827, 881, 976, 1011, 1054, 1058, 1088, 1114, 1120, 1140, 1166, 1187, 1200, 1208, 1229, 1242, 1262, 1299, 1327, 1336, 1357, 1410, 1412, 1425, 1457, 1483, 1502, 1513, 1525, 1533, 1849, 3002, 3008, 3048, 3071, 3072, 3079, 3110, 3131, 3149, 3155
Zero-point energy: 109.5 kcal/mol
Entropy at 298.15 K (vibrations below 60 cm^-1 counted as 60): 451.1 J/(mol K)
Rotational constants (GHz): 1.164, 0.764, 0.588

### COC[C@@H]1C(=O)OC[C@H]1C(F)F, C7H10F2O3

Vibrational wavenumbers, cm⁻¹: 48, 74, 84, 100, 114, 160, 183, 224, 241, 303, 305, 377, 406, 541, 578, 602, 657, 715, 731, 871, 909, 974, 992, 1016, 1075, 1078, 1121, 1135, 1154, 1171, 1181, 1188, 1208, 1230, 1239, 1266, 1284, 1312, 1361, 1372, 1400, 1419, 1431, 1441, 1484, 1501, 1514, 1530, 1534, 1846, 2987, 3006, 3048, 3059, 3067, 3070, 3084, 3146, 3148, 3157
Zero-point energy: 109.3 kcal/mol
Entropy at 298.15 K (vibrations below 60 cm^-1 counted as 60): 454.7 J/(mol K)
Rotational constants (GHz): 0.935, 0.854, 0.503